Deprotonation enthalpy by substituent (calculated, isolated molecules, 298.15 K, ±0.7 kcal/mol)

{"substituent": "phenyl", "molecule": "CC(C)c1cc2cccc(-c3ccccc3)c2[nH]1", "product": "CC(C)c1cc2cccc(-c3ccccc3)c2[n-]1", "deprotonation_enthalpy_kcal_per_mol": 345.1}
{"substituent": "methylthio", "molecule": "CSc1cccc2cc(C(C)C)[nH]c12", "product": "CSc1cccc2cc(C(C)C)[n-]c12", "deprotonation_enthalpy_kcal_per_mol": 344.7}
{"substituent": "methylsulfonyl", "molecule": "CC(C)c1cc2cccc(S(C)(=O)=O)c2[nH]1", "product": "CC(C)c1cc2cccc(S(C)(=O)=O)c2[n-]1", "deprotonation_enthalpy_kcal_per_mol": 338.9}
{"substituent": "chloro", "molecule": "CC(C)c1cc2cccc(Cl)c2[nH]1", "product": "CC(C)c1cc2cccc(Cl)c2[n-]1", "deprotonation_enthalpy_kcal_per_mol": 344.6}
{"substituent": "methoxycarbonyl", "molecule": "COC(=O)c1cccc2cc(C(C)C)[nH]c12", "product": "COC(=O)c1cccc2cc(C(C)C)[n-]c12", "deprotonation_enthalpy_kcal_per_mol": 350.3}
{"substituent": "cyano", "molecule": "CC(C)c1cc2cccc(C#N)c2[nH]1", "product": "CC(C)c1cc2cccc(C#N)c2[n-]1", "deprotonation_enthalpy_kcal_per_mol": 338.4}
{"substituent": "trifluoromethyl", "molecule": "CC(C)c1cc2cccc(C(F)(F)F)c2[nH]1", "product": "CC(C)c1cc2cccc(C(F)(F)F)c2[n-]1", "deprotonation_enthalpy_kcal_per_mol": 342.2}
{"substituent": "carboxy", "molecule": "CC(C)c1cc2cccc(C(=O)O)c2[nH]1", "product": "CC(C)c1cc2cccc(C(=O)O)c2[n-]1", "deprotonation_enthalpy_kcal_per_mol": 333.5}
{"substituent": "tert-butyl", "molecule": "CC(C)c1cc2cccc(C(C)(C)C)c2[nH]1", "product": "CC(C)c1cc2cccc(C(C)(C)C)c2[n-]1", "deprotonation_enthalpy_kcal_per_mol": 345.0}
{"substituent": "carbamoyl", "molecule": "CC(C)c1cc2cccc(C(N)=O)c2[nH]1", "product": "CC(C)c1cc2cccc(C(N)=O)c2[n-]1", "deprotonation_enthalpy_kcal_per_mol": 337.8}
{"substituent": "methoxy", "molecule": "COc1cccc2cc(C(C)C)[nH]c12", "product": "COc1cccc2cc(C(C)C)[n-]c12", "deprotonation_enthalpy_kcal_per_mol": 348.6}
{"substituent": "dimethylamino", "molecule": "CC(C)c1cc2cccc(N(C)C)c2[nH]1", "product": "CC(C)c1cc2cccc(N(C)C)c2[n-]1", "deprotonation_enthalpy_kcal_per_mol": 348.0}
{"substituent": "hydroxymethyl", "molecule": "CC(C)c1cc2cccc(CO)c2[nH]1", "product": "CC(C)c1cc2cccc(CO)c2[n-]1", "deprotonation_enthalpy_kcal_per_mol": 341.6}
{"substituent": "amino", "molecule": "CC(C)c1cc2cccc(N)c2[nH]1", "product": "CC(C)c1cc2cccc(N)c2[n-]1", "deprotonation_enthalpy_kcal_per_mol": 345.6}
{"substituent": "mercapto", "molecule": "CC(C)c1cc2cccc(S)c2[nH]1", "product": "CC(C)c1cc2cccc(S)c2[n-]1", "deprotonation_enthalpy_kcal_per_mol": 342.0}
{"substituent": "hydroxy", "molecule": "CC(C)c1cc2cccc(O)c2[nH]1", "product": "CC(C)c1cc2cccc(O)c2[n-]1", "deprotonation_enthalpy_kcal_per_mol": 342.0}
{"substituent": "acetyl", "molecule": "CC(=O)c1cccc2cc(C(C)C)[nH]c12", "product": "CC(=O)c1cccc2cc(C(C)C)[n-]c12", "deprotonation_enthalpy_kcal_per_mol": 345.4}
{"substituent": "cyclopropyl", "molecule": "CC(C)c1cc2cccc(C3CC3)c2[nH]1", "product": "CC(C)c1cc2cccc(C3CC3)c2[n-]1", "deprotonation_enthalpy_kcal_per_mol": 346.9}
{"substituent": "formyl", "molecule": "CC(C)c1cc2cccc(C=O)c2[nH]1", "product": "CC(C)c1cc2cccc(C=O)c2[n-]1", "deprotonation_enthalpy_kcal_per_mol": 344.4}
{"substituent": "fluoro", "molecule": "CC(C)c1cc2cccc(F)c2[nH]1", "product": "CC(C)c1cc2cccc(F)c2[n-]1", "deprotonation_enthalpy_kcal_per_mol": 345.1}